# Computed tautomeric equilibria (isolated molecules, 298.15 K, machine-learned potential, ±3 kJ/mol)

{"tautomer_a": "C=C(O)c1c(F)cc2ccccc2c1[N+](=O)[O-]", "tautomer_b": "CC(=O)c1c(F)cc2ccccc2c1[N+](=O)[O-]", "delta_h_a_to_b_kj_per_mol": -46, "delta_g_a_to_b_kj_per_mol": -49}
{"tautomer_a": "CCCC(C(O)=NC=[N+]([O-])O)c1ccccc1", "tautomer_b": "CCCC(C(=O)NC[N+](=O)[O-])c1ccccc1", "delta_h_a_to_b_kj_per_mol": -84, "delta_g_a_to_b_kj_per_mol": -87}
{"tautomer_a": "CCCC(=C(O)NC=[N+]([O-])O)c1ccccc1", "tautomer_b": "CCCC(C(=O)NC[N+](=O)[O-])c1ccccc1", "delta_h_a_to_b_kj_per_mol": -129, "delta_g_a_to_b_kj_per_mol": -128}
{"tautomer_a": "CCCC(C(O)=NC[N+](=O)[O-])c1ccccc1", "tautomer_b": "CCCC(C(=O)NC[N+](=O)[O-])c1ccccc1", "delta_h_a_to_b_kj_per_mol": -65, "delta_g_a_to_b_kj_per_mol": -67}
{"tautomer_a": "CCCC(=C(O)NC[N+](=O)[O-])c1ccccc1", "tautomer_b": "CCCC(C(=O)NC[N+](=O)[O-])c1ccccc1", "delta_h_a_to_b_kj_per_mol": -90, "delta_g_a_to_b_kj_per_mol": -92}
{"tautomer_a": "O=C(N=c1nccn[nH]1)C12CCC(OC(F)(F)F)C1CNC2", "tautomer_b": "O=C(Nc1nccnn1)C12CCC(OC(F)(F)F)C1CNC2", "delta_h_a_to_b_kj_per_mol": -23, "delta_g_a_to_b_kj_per_mol": -25}
{"tautomer_a": "O=C(N=c1nncc[nH]1)C12CCC(OC(F)(F)F)C1CNC2", "tautomer_b": "O=C(Nc1nccnn1)C12CCC(OC(F)(F)F)C1CNC2", "delta_h_a_to_b_kj_per_mol": -56, "delta_g_a_to_b_kj_per_mol": -58}
{"tautomer_a": "OC(=Nc1nccnn1)C12CCC(OC(F)(F)F)C1CNC2", "tautomer_b": "O=C(Nc1nccnn1)C12CCC(OC(F)(F)F)C1CNC2", "delta_h_a_to_b_kj_per_mol": -24, "delta_g_a_to_b_kj_per_mol": -26}